# Effects of one substituent, computed (gas phase, 298.15 K, ±0.5 kcal/mol)

## Bond dissociation enthalpy

substituent       molecule         product                  bond dissociation enthalpy (kcal/mol)
4-aminophenyl     Nc1ccc(CC=S)cc1  Nc1ccc(C[C]=S)cc1 + [H]  92.5
methylsulfinyl    CS(=O)CC=S       CS(=O)C[C]=S + [H]       91.1
fluoro            FCC=S            FC[C]=S + [H]            90.6
4-fluorophenyl    Fc1ccc(CC=S)cc1  Fc1ccc(C[C]=S)cc1 + [H]  92.5
tert-butyl        CC(C)(C)CC=S     CC(C)(C)C[C]=S + [H]     90.5
chloromethyl      S=CCCCl          S=[C]CCCl + [H]          90.4
trimethylsilyl    C[Si](C)(C)CC=S  C[Si](C)(C)C[C]=S + [H]  90.1
fluoromethyl      FCCC=S           FCC[C]=S + [H]           91.7
methyl            CCC=S            CC[C]=S + [H]            90.8
formyl            O=CCC=S          O=CC[C]=S + [H]          91.1
2-thienyl         S=CCc1cccs1      S=[C]Cc1cccs1 + [H]      92.9
ethyl             CCCC=S           CCC[C]=S + [H]           91.5
propynyl          CC#CCC=S         CC#CC[C]=S + [H]         93.2
H                 CC=S             C[C]=S + [H]             91.6
trifluoromethoxy  FC(F)(F)OCC=S    FC(F)(F)OC[C]=S + [H]    91.2
dihydroxyboryl    OB(O)CC=S        OB(O)C[C]=S + [H]        91.1
2-furyl           S=CCc1ccco1      S=[C]Cc1ccco1 + [H]      92.9
methoxymethyl     COCCC=S          COCC[C]=S + [H]          91.9
vinyl             C=CCC=S          C=CC[C]=S + [H]          91.2
methylsulfonyl    CS(=O)(=O)CC=S   CS(=O)(=O)C[C]=S + [H]   92.4

## Proton affinity

substituent      molecule                           product                                proton affinity (kcal/mol)
vinyl            C=Cc1ccc2nc(C(C)C)[nH]c2c1         C=Cc1ccc2[nH+]c(C(C)C)[nH]c2c1         234.5
amino            CC(C)c1nc2ccc(N)cc2[nH]1           CC(C)c1[nH]c2cc(N)ccc2[nH+]1           238.4
H                CC(C)c1nc2ccccc2[nH]1              CC(C)c1[nH]c2ccccc2[nH+]1              234.0
dimethylamino    CC(C)c1nc2ccc(N(C)C)cc2[nH]1       CC(C)c1[nH]c2cc(N(C)C)ccc2[nH+]1       240.7
methoxycarbonyl  COC(=O)c1ccc2nc(C(C)C)[nH]c2c1     COC(=O)c1ccc2[nH+]c(C(C)C)[nH]c2c1     231.7
cyclopropyl      CC(C)c1nc2ccc(C3CC3)cc2[nH]1       CC(C)c1[nH]c2cc(C3CC3)ccc2[nH+]1       236.7
chloro           CC(C)c1nc2ccc(Cl)cc2[nH]1          CC(C)c1[nH]c2cc(Cl)ccc2[nH+]1          230.2
acetamido        CC(=O)Nc1ccc2nc(C(C)C)[nH]c2c1     CC(=O)Nc1ccc2[nH+]c(C(C)C)[nH]c2c1     236.6
bromo            CC(C)c1nc2ccc(Br)cc2[nH]1          CC(C)c1[nH]c2cc(Br)ccc2[nH+]1          230.3
methylthio       CSc1ccc2nc(C(C)C)[nH]c2c1          CSc1ccc2[nH+]c(C(C)C)[nH]c2c1          235.3
mercapto         CC(C)c1nc2ccc(S)cc2[nH]1           CC(C)c1[nH]c2cc(S)ccc2[nH+]1           233.0
ethynyl          C#Cc1ccc2nc(C(C)C)[nH]c2c1         C#Cc1ccc2[nH+]c(C(C)C)[nH]c2c1         231.9
carbamoyl        CC(C)c1nc2ccc(C(N)=O)cc2[nH]1      CC(C)c1[nH]c2cc(C(N)=O)ccc2[nH+]1      231.2
cyano            CC(C)c1nc2ccc(C#N)cc2[nH]1         CC(C)c1[nH]c2cc(C#N)ccc2[nH+]1         224.3
formyl           CC(C)c1nc2ccc(C=O)cc2[nH]1         CC(C)c1[nH]c2cc(C=O)ccc2[nH+]1         228.4
tert-butyl       CC(C)c1nc2ccc(C(C)(C)C)cc2[nH]1    CC(C)c1[nH]c2cc(C(C)(C)C)ccc2[nH+]1    236.9
methylsulfonyl   CC(C)c1nc2ccc(S(C)(=O)=O)cc2[nH]1  CC(C)c1[nH]c2cc(S(C)(=O)=O)ccc2[nH+]1  226.7
methoxy          COc1ccc2nc(C(C)C)[nH]c2c1          COc1ccc2[nH+]c(C(C)C)[nH]c2c1          236.6
ethyl            CCc1ccc2nc(C(C)C)[nH]c2c1          CCc1ccc2[nH+]c(C(C)C)[nH]c2c1          236.4
carboxy          CC(C)c1nc2ccc(C(=O)O)cc2[nH]1      CC(C)c1[nH]c2cc(C(=O)O)ccc2[nH+]1      229.9

substituent    molecule              product                   proton affinity (kcal/mol)
methylthio     CSCC(=O)OCO           CSCC(=O)[OH+]CO           183.4
azido          [N-]=[N+]=NCC(=O)OCO  [N-]=[N+]=NCC(=O)[OH+]CO  177.3
vinyl          C=CCC(=O)OCO          C=CCC(=O)[OH+]CO          177.8
hydroxy        O=C(CO)OCO            O=C(CO)[OH+]CO            178.6
methyl         CCC(=O)OCO            CCC(=O)[OH+]CO            178.7
hydroxymethyl  O=C(CCO)OCO           O=C(CCO)[OH+]CO           192.1
isopropyl      CC(C)CC(=O)OCO        CC(C)CC(=O)[OH+]CO        180.7
cyclopropyl    O=C(CC1CC1)OCO        O=C(CC1CC1)[OH+]CO        184.1
2-furyl        O=C(Cc1ccco1)OCO      O=C(Cc1ccco1)[OH+]CO      185.0
H              CC(=O)OCO             CC(=O)[OH+]CO             176.5
benzyl         O=C(CCc1ccccc1)OCO    O=C(CCc1ccccc1)[OH+]CO    189.3
tert-butyl     CC(C)(C)CC(=O)OCO     CC(C)(C)CC(=O)[OH+]CO     183.0
ethyl          CCCC(=O)OCO           CCCC(=O)[OH+]CO           179.8
4-pyridyl      O=C(Cc1ccncc1)OCO     O=C(Cc1ccncc1)[OH+]CO     179.2
fluoro         O=C(CF)OCO            O=C(CF)[OH+]CO            172.9
ethynyl        C#CCC(=O)OCO          C#CCC(=O)[OH+]CO          173.5
bromo          O=C(CBr)OCO           O=C(CBr)[OH+]CO           174.5
mercapto       O=C(CS)OCO            O=C(CS)[OH+]CO            180.0
methoxy        COCC(=O)OCO           COCC(=O)[OH+]CO           184.8
phenyl         O=C(Cc1ccccc1)OCO     O=C(Cc1ccccc1)[OH+]CO     185.3